## Geometry (calculated, isolated molecules, Å, at the energy minimum)

52
C19H29BO3
H -2.457 -0.086 2.022
C -1.396 2.574 0.921
O 0.229 -1.976 2.955
H 0.749 -1.743 2.183
C 2.486 1.852 -1.350
H -2.838 1.755 -1.127
C 2.676 -2.847 0.862
C 2.159 -1.942 -1.310
H 2.434 2.510 -2.214
C -0.581 0.216 1.043
H 0.164 -0.390 0.519
H -1.887 -2.767 0.952
H -3.467 -0.541 -1.735
H -1.376 2.219 -2.623
C 2.550 0.440 -1.887
H 0.124 0.627 -1.494
H -3.304 -1.775 0.743
C 3.154 -0.535 0.376
C -2.449 0.909 -0.557
B -1.051 -1.508 2.906
H -1.835 3.370 0.320
C -1.827 -1.569 -0.804
C -0.048 1.594 -1.007
H -3.172 0.749 0.246
C -2.214 -1.765 0.661
H 3.583 -1.485 2.252
H -0.035 0.710 1.853
H 1.772 -2.048 -2.314
H 1.481 1.531 0.524
H -0.739 -1.544 -0.889
H 3.411 2.083 -0.815
H 3.540 0.424 0.695
H -0.722 3.552 -1.668
C 2.166 -3.011 -0.424
C 2.642 -0.693 -0.912
H -0.489 2.956 1.390
H -2.143 -2.450 -1.366
H -2.103 2.337 1.718
C -1.633 -0.711 1.665
C 1.289 2.057 -0.409
H 0.294 2.704 -2.831
C 3.180 -1.611 1.257
H 1.228 3.119 -0.162
C -2.433 -0.326 -1.453
O -1.810 -1.834 3.994
H 1.774 -3.970 -0.732
C -0.495 2.572 -2.091
H -1.903 -0.113 -2.385
H 2.676 -3.675 1.556
O 2.462 0.214 -3.077
H -2.697 -1.483 3.936
C -1.116 1.321 0.085

Structure: C[C@@H](CCC(=O)c1ccccc1)[C@@]1(C)CCCC[C@@H](B(O)O)C1

34
C14H13N5OS
C 1.655 -2.385 -4.129
H 2.348 -3.057 -4.611
H -0.402 0.679 3.203
C -0.093 1.364 2.409
H 0.051 -2.471 -0.326
H -0.968 2.140 0.611
C 0.325 -1.640 -2.320
N 1.256 -1.339 -4.905
O -1.466 -1.682 1.462
C -1.364 0.353 -1.560
C 1.225 -2.581 -2.845
N 1.482 1.257 0.525
C -0.046 -0.575 -3.167
N 0.427 -0.453 -4.442
C 1.497 -0.630 1.816
C 0.954 0.664 1.587
H -2.038 1.152 -1.277
H 1.379 2.384 3.638
C 0.503 2.623 3.037
C -1.055 -0.674 -0.622
H -1.883 2.503 2.062
N 2.414 -0.997 0.937
H 1.564 -3.419 -2.252
S 2.572 0.238 -0.112
C -0.209 -1.677 -1.014
C -1.602 -0.691 0.771
H 0.807 3.320 2.258
C -1.318 1.719 1.555
C -2.278 0.544 1.316
H 1.202 -1.302 2.607
H -2.738 0.247 2.257
N -0.898 0.413 -2.782
H -0.231 3.113 3.676
H -3.072 0.860 0.637

Structure: C[C@@H](CCC(=O)c1cnc2nnccc2c1)c1cnsn1

41
C13H19ClF3N3OS
C -2.263 -1.270 -1.716
C 2.716 -0.428 2.910
H -1.950 1.368 -0.918
H -1.081 1.059 0.589
H -2.421 -0.554 -2.530
H -4.488 0.356 -1.275
H 1.799 -0.465 3.497
C 0.960 3.440 2.338
C 1.086 -1.898 -3.006
F 0.165 -1.707 -3.961
H -3.463 -2.346 -0.288
C 2.034 1.711 1.864
H -1.097 -1.389 0.080
H 3.838 2.814 1.681
N 2.852 2.775 1.868
F 2.077 -1.030 -3.269
H -1.840 -2.168 -2.164
C 0.088 -0.448 -1.421
C 2.461 0.306 1.593
H 3.041 -1.448 2.712
H 3.392 0.345 1.019
C 1.395 -0.412 0.767
H 3.482 0.069 3.503
C -4.289 -0.380 -0.494
C -1.778 0.629 -0.129
H 0.821 1.286 -0.430
O 0.592 -1.769 -1.777
C 1.141 0.254 -0.579
C -3.606 -1.606 -1.078
H 0.478 -0.435 1.358
H 1.709 -1.446 0.614
S -3.304 0.394 0.806
C -1.255 -0.674 -0.732
N 2.178 3.913 2.174
N 0.805 2.106 2.161
F 1.568 -3.122 -3.141
Cl -0.342 4.457 2.733
H -4.258 -2.053 -1.831
H -0.073 0.114 -2.344
H -5.239 -0.639 -0.028
H 2.067 0.290 -1.155

Structure: C[C@@H](CC[C@@H](OC(F)(F)F)[C@@H]1CCCSC1)c1nc(Cl)n[nH]1

41
C13H19ClF3N3OS
H 3.087 2.406 4.080
H 2.604 2.919 1.692
H -0.374 0.630 3.544
H 0.390 -2.100 -4.278
C 0.279 -2.031 -3.197
C -0.426 -0.550 1.006
H -2.103 -0.564 -1.129
C -0.936 -1.185 -2.829
H -2.645 0.620 -4.217
H 3.243 1.290 1.878
H 0.726 -1.518 -0.486
N -1.312 2.177 -4.224
C -2.079 -1.947 2.008
C -0.766 0.219 -3.310
H -1.813 -1.590 -3.342
F -2.365 -1.069 2.980
C 0.454 -0.047 3.322
H 1.350 1.387 0.300
C 1.153 1.374 1.370
C 0.761 -0.036 1.827
H 0.170 -1.042 3.655
H 1.602 -0.715 1.651
H 0.170 -3.037 -2.794
C -0.095 2.155 -3.725
N 0.300 0.991 -3.155
S 1.877 0.407 4.333
F -3.007 -1.753 1.057
H 0.303 2.045 1.543
Cl 0.918 3.518 -3.796
N -1.725 0.917 -3.943
H -1.268 0.141 1.099
C 2.192 2.022 3.593
C -0.071 -0.772 -0.453
H -1.549 -2.223 -1.055
O -0.833 -1.841 1.552
C 2.381 1.926 2.089
H 1.364 2.692 3.836
C -1.244 -1.211 -1.321
F -2.243 -3.166 2.494
H 0.341 0.151 -0.855
H 1.190 -1.590 -2.799

Structure: C[C@@H](CC[C@@H](OC(F)(F)F)[C@H]1CCCSC1)c1nc(Cl)n[nH]1

41
C13H19ClF3N3OS
H -3.268 -0.933 1.876
N 0.845 1.064 2.554
H -1.677 -2.251 0.538
C -0.247 1.538 3.200
H 2.253 -1.977 0.239
O 1.060 -0.787 -2.062
H 0.332 -2.383 -0.958
H 3.290 2.574 1.166
H 1.108 1.567 -0.712
C -2.856 -0.500 0.961
C 1.615 -1.674 -2.886
C -3.865 -0.663 -0.162
C 2.707 2.622 0.247
N -0.374 2.384 1.327
H -0.754 2.918 0.565
F 2.600 -2.378 -2.310
H 1.069 -1.201 1.257
H 3.387 2.536 -0.599
C 0.519 -1.316 -0.815
F 0.735 -2.572 -3.351
C -1.728 -0.849 -1.823
H -2.697 0.563 1.155
H -1.242 -0.491 -2.728
F 2.124 -1.025 -3.920
H -0.871 -1.045 1.527
H -1.941 -1.914 -1.956
C 0.734 1.622 1.357
Cl -0.607 1.111 4.806
H -0.685 0.436 -0.490
H -4.801 -0.158 0.072
C 1.561 -1.135 0.289
C 2.408 0.136 0.233
C -1.519 -1.173 0.660
H 3.049 0.106 -0.648
C 1.684 1.483 0.214
N -1.031 2.342 2.512
H -4.087 -1.719 -0.332
H 2.223 3.597 0.201
C -0.836 -0.638 -0.601
S -3.280 0.061 -1.708
H 3.064 0.123 1.105

Structure: C[C@@H](CC[C@H](OC(F)(F)F)[C@@H]1CCCSC1)c1nc(Cl)n[nH]1

41
C13H19ClF3N3OS
H -2.628 -0.646 -0.483
C -1.843 -1.711 2.944
O -0.954 -1.317 -2.269
F -1.460 -1.717 -4.325
H 2.368 3.739 -1.485
H -1.035 1.189 -0.908
H 0.947 -2.493 1.037
C -0.073 1.231 -1.411
H 1.795 2.711 -2.788
C -0.513 -1.838 -3.411
H 1.581 -0.080 -1.808
H 2.781 3.270 0.768
S -3.089 -1.531 1.648
Cl -0.151 1.912 4.060
C -0.647 -2.533 2.485
C 0.073 -1.891 1.302
C -0.833 -1.731 0.080
F 0.591 -1.224 -3.874
H -1.254 -2.712 -0.161
H -1.524 -0.717 3.265
H -1.656 0.159 0.766
N -0.086 2.119 1.390
H 0.053 -2.636 3.317
H -0.275 1.283 -2.481
H 1.195 0.062 -0.107
C -2.006 -0.806 0.396
C 0.631 2.525 -0.984
H 0.442 -0.909 1.612
C -0.019 -1.333 -1.153
N 1.920 2.921 1.147
C 1.952 2.757 -1.712
H 0.691 -2.144 -1.326
C 0.810 2.527 0.502
C 0.560 2.302 2.565
H -2.349 -2.190 3.781
N 1.783 2.785 2.490
H -0.984 -3.535 2.212
F -0.198 -3.136 -3.306
H 2.692 2.000 -1.451
H -0.041 3.353 -1.222
C 0.753 -0.016 -1.103

Structure: C[C@@H](CC[C@H](OC(F)(F)F)[C@H]1CCCSC1)c1nc(Cl)n[nH]1